## Bond dissociation enthalpies, computed (gas phase, 298.15 K, some bonds left out, ±0.03 eV)

### C#Cc1coc(C(C=O)OC2(C#N)CC2CN)n1

bond: radicals formed | bond dissociation enthalpy (eV)
C-C: C#Cc1coc([CH]OC2(C#N)CC2CN)n1 + [CH]=O (formyl radical) | 3.017
C-H: C#Cc1coc([C](C=O)OC2(C#N)CC2CN)n1 + [H] (hydrogen atom) | 3.460
C-N: C#Cc1coc(C(C=O)OC2(C#N)CC2[CH2])n1 + [NH2] (amino radical) | 3.713
C-H: C#Cc1coc(C(C=O)OC2(C#N)CC2[CH]N)n1 + [H] (hydrogen atom) | 3.846
C-O: C#Cc1coc(C([O])C=O)n1 + N#C[C]1CC1CN | 3.863
C-H: C#Cc1coc(C([C]=O)OC2(C#N)CC2CN)n1 + [H] (hydrogen atom) | 3.958
C-C: C#Cc1coc(C(C=O)OC2(C#N)[CH]C2)n1 + [CH2]N | 4.118
C-C: C#Cc1co[c]n1 + N#CC1(O[CH]C=O)CC1CN | 4.211
N-H: C#Cc1coc(C(C=O)OC2(C#N)CC2C[NH])n1 + [H] (hydrogen atom) | 4.455
C-H: C#Cc1coc(C(C=O)OC2(C#N)C[C]2CN)n1 + [H] (hydrogen atom) | 4.673
C-H: C#Cc1coc(C(C=O)OC2(C#N)[CH]C2CN)n1 + [H] (hydrogen atom) | 4.799
C-C: C#Cc1coc(C(C=O)O[C]2CC2CN)n1 + [C]#N | 5.309
C-H: C#Cc1[c]oc(C(C=O)OC2(C#N)CC2CN)n1 + [H] (hydrogen atom) | 5.340
C-H: [C]#Cc1coc(C(C=O)OC2(C#N)CC2CN)n1 + [H] (hydrogen atom) | 5.734
C-C: [C]#C + N#CC1(OC(C=O)c2n[c]co2)CC1CN | 6.316

### C#Cc1csc(CC(OC)C(c2cccnc2)[Si](C)(C)C)c1

C-C: C#Cc1csc([CH2])c1 + CO[CH]C(c1cccnc1)[Si](C)(C)C | 3.139
C-C: C#Cc1csc(C[CH]OC)c1 + C[Si](C)(C)[CH]c1cccnc1 | 3.257
C-Si: C#Cc1csc(CC([CH]c2cccnc2)OC)c1 + C[Si](C)C | 3.437
C-O: C#Cc1csc(CC([O])C(c2cccnc2)[Si](C)(C)C)c1 + [CH3] (methyl radical) | 3.639
C-O: C#Cc1csc(C[CH]C(c2cccnc2)[Si](C)(C)C)c1 + C[O] (methoxy radical) | 3.749
C-H: C#Cc1csc([CH]C(OC)C(c2cccnc2)[Si](C)(C)C)c1 + [H] (hydrogen atom) | 3.775
C-H: C#Cc1csc(CC(OC)[C](c2cccnc2)[Si](C)(C)C)c1 + [H] (hydrogen atom) | 3.985
C-Si: C#Cc1csc(CC(OC)C(c2cccnc2)[Si](C)C)c1 + [CH3] (methyl radical) | 4.029
C-H: C#Cc1csc(C[C](OC)C(c2cccnc2)[Si](C)(C)C)c1 + [H] (hydrogen atom) | 4.104
C-H: C#Cc1csc(CC(O[CH2])C(c2cccnc2)[Si](C)(C)C)c1 + [H] (hydrogen atom) | 4.146
C-H: C#Cc1csc(CC(OC)C(c2cccnc2)[Si]([CH2])(C)C)c1 + [H] (hydrogen atom) | 4.369
C-C: C#Cc1csc(CC([CH][Si](C)(C)C)OC)c1 + [c]1cccnc1 | 4.392
C-H: C#Cc1csc(CC(OC)C(c2cc[c]nc2)[Si](C)(C)C)c1 + [H] (hydrogen atom) | 4.659
C-H: C#Cc1csc(CC(OC)C(c2[c]nccc2)[Si](C)(C)C)c1 + [H] (hydrogen atom) | 4.661
C-C: C#Cc1c[c]sc1 + [CH2]C(OC)C(c1cccnc1)[Si](C)(C)C | 4.777
C-H: C#Cc1csc(CC(OC)C(c2[c]ccnc2)[Si](C)(C)C)c1 + [H] (hydrogen atom) | 4.799
C-H: C#Cc1csc(CC(OC)C(c2c[c]cnc2)[Si](C)(C)C)c1 + [H] (hydrogen atom) | 4.886
C-H: C#Cc1[c]c(CC(OC)C(c2cccnc2)[Si](C)(C)C)sc1 + [H] (hydrogen atom) | 5.064
C-H: C#Cc1[c]sc(CC(OC)C(c2cccnc2)[Si](C)(C)C)c1 + [H] (hydrogen atom) | 5.135
C-H: [C]#Cc1csc(CC(OC)C(c2cccnc2)[Si](C)(C)C)c1 + [H] (hydrogen atom) | 5.583
C-C: [C]#C + COC(Cc1c[c]cs1)C(c1cccnc1)[Si](C)(C)C | 6.177

### C#Cc1n[nH]cc1CC12CCCCCOC1CSC2

C-C: C#Cc1n[nH]cc1[CH2] + C1CCOC2CSC[C]2CC1 | 3.309
C-H: C#Cc1n[nH]cc1CC12[CH]SCC1OCCCCC2 + [H] (hydrogen atom) | 3.911
C-H: C#Cc1n[nH]cc1CC12CCCCCOC1[CH]SC2 + [H] (hydrogen atom) | 3.942
C-H: C#Cc1n[nH]cc1[CH]C12CCCCCOC1CSC2 + [H] (hydrogen atom) | 3.980
C-H: C#Cc1n[nH]cc1CC12CCCCCO[C]1CSC2 + [H] (hydrogen atom) | 4.101
C-H: C#Cc1n[nH]cc1CC12CCCC[CH]OC1CSC2 + [H] (hydrogen atom) | 4.102
C-H: C#Cc1n[nH]cc1CC12CC[CH]CCOC1CSC2 + [H] (hydrogen atom) | 4.133
C-H: C#Cc1n[nH]cc1CC12[CH]CCCCOC1CSC2 + [H] (hydrogen atom) | 4.146
C-H: C#Cc1n[nH]cc1CC12C[CH]CCCOC1CSC2 + [H] (hydrogen atom) | 4.160
C-H: C#Cc1n[nH]cc1CC12CCC[CH]COC1CSC2 + [H] (hydrogen atom) | 4.227
N-H: C#CC1=N[N]C=C1CC12CCCCCOC1CSC2 + [H] (hydrogen atom) | 4.527
C-C: C#Cc1[c]c[nH]n1 + [CH2]C12CCCCCOC1CSC2 | 4.899
C-H: C#Cc1n[nH][c]c1CC12CCCCCOC1CSC2 + [H] (hydrogen atom) | 5.179
C-H: [C]#Cc1n[nH]cc1CC12CCCCCOC1CSC2 + [H] (hydrogen atom) | 5.636
C-C: [C]#C + [c]1n[nH]cc1CC12CCCCCOC1CSC2 | 6.250

### C#Cc1n[nH]nc1CC([Si](C)(CSC)c1nscc1N)S(N)(=O)=O

C-S: C#Cc1n[nH]nc1CC([Si]([CH2])(C)c1nscc1N)S(N)(=O)=O + C[S] | 3.043
C-S: C#Cc1n[nH]nc1CC([Si](C)(C[S])c1nscc1N)S(N)(=O)=O + [CH3] (methyl radical) | 3.103
C-S: C#Cc1n[nH]nc1C[CH][Si](C)(CSC)c1nscc1N + N[S](=O)=O | 3.320
N-S: C#Cc1n[nH]nc1CC([S](=O)=O)[Si](C)(CSC)c1nscc1N + [NH2] (amino radical) | 3.340
C-C: C#Cc1n[nH]nc1[CH2] + CSC[Si](C)([CH]S(N)(=O)=O)c1nscc1N | 3.463
C-Si: C#Cc1n[nH]nc1CC([Si](C)c1nscc1N)S(N)(=O)=O + [CH2]SC | 3.627
C-H: C#Cc1n[nH]nc1CC([Si](C)([CH]SC)c1nscc1N)S(N)(=O)=O + [H] (hydrogen atom) | 3.853
C-H: C#Cc1n[nH]nc1[CH]C([Si](C)(CSC)c1nscc1N)S(N)(=O)=O + [H] (hydrogen atom) | 3.899
N-H: C#Cc1n[nH]nc1CC([Si](C)(CSC)c1nscc1[NH])S(N)(=O)=O + [H] (hydrogen atom) | 4.003
C-Si: C#Cc1n[nH]nc1CC([Si](CSC)c1nscc1N)S(N)(=O)=O + [CH3] (methyl radical) | 4.027
C-H: C#Cc1n[nH]nc1CC([Si](C)(CS[CH2])c1nscc1N)S(N)(=O)=O + [H] (hydrogen atom) | 4.070
C-Si: C#Cc1n[nH]nc1C[CH]S(N)(=O)=O + CSC[Si](C)c1nscc1N | 4.097
C-H: C#Cc1n[nH]nc1C[C]([Si](C)(CSC)c1nscc1N)S(N)(=O)=O + [H] (hydrogen atom) | 4.129
C-H: C#Cc1n[nH]nc1CC([Si]([CH2])(CSC)c1nscc1N)S(N)(=O)=O + [H] (hydrogen atom) | 4.396
N-H: C#CC1=N[N]N=C1CC([Si](C)(CSC)c1nscc1N)S(N)(=O)=O + [H] (hydrogen atom) | 4.508
C-Si: C#Cc1n[nH]nc1CC([Si](C)CSC)S(N)(=O)=O + Nc1[c]nsc1 | 4.594
N-H: C#Cc1n[nH]nc1CC([Si](C)(CSC)c1nscc1N)S([NH])(=O)=O + [H] (hydrogen atom) | 4.595
C-N: C#Cc1n[nH]nc1CC([Si](C)(CSC)c1[c]csn1)S(N)(=O)=O + [NH2] (amino radical) | 4.684
C-C: C#Cc1[c]n[nH]n1 + [CH2]C([Si](C)(CSC)c1nscc1N)S(N)(=O)=O | 4.902
C-H: C#Cc1n[nH]nc1CC([Si](C)(CSC)c1ns[c]c1N)S(N)(=O)=O + [H] (hydrogen atom) | 5.078
C-H: [C]#Cc1n[nH]nc1CC([Si](C)(CSC)c1nscc1N)S(N)(=O)=O + [H] (hydrogen atom) | 5.382
C-C: [C]#C + CSC[Si](C)(c1nscc1N)C(Cc1[c]n[nH]n1)S(N)(=O)=O | 6.394